# Enthalpies of isomers, calculated (isolated molecules, 298.15 K)

## C12H15F3N2O2S2 (±0.3 kcal/mol)

isomer,ΔH relative to the lowest isomer listed (kcal/mol)
O=S(=O)(c1csc(C(F)(F)F)n1)[C@@H]1CN[C@H]2CCC[C@H]2C1,0.0
O=S(=O)(c1csc(C(F)(F)F)n1)[C@@H]1CN[C@H]2CCC[C@@H]2C1,1.1
O=S(=O)(c1csc(C(F)(F)F)n1)[C@@H]1CN[C@@H]2CCC[C@H]2C1,1.1
O=S(=O)(c1csc(C(F)(F)F)n1)[C@@H]1CN[C@@H]2CCC[C@@H]2C1,2.0

## C6H9ClO2 (±0.19 kcal/mol)

isomer,ΔH relative to the lowest isomer listed (kcal/mol)
O=C1CC[C@@H](Cl)C[C@H]1O,0.8
O=C1CC[C@@H](Cl)C[C@@H]1O,0.0

## C9H9F2NOS (±0.6 kcal/mol)

isomer,ΔH relative to the lowest isomer listed (kcal/mol)
CSc1cc(C(F)F)cnc1C(C)=O,0.0
FC(F)CC(=S)OCc1ccncc1,8.7

## C5H11FO2Si (±0.4 kcal/mol)

isomer,ΔH relative to the lowest isomer listed (kcal/mol)
O=C(C[SiH3])C[C@@H](O)CF,8.1
O=C(CCF)C[C@@H](O)[SiH3],16.3
CC(=O)O[C@@H](CF)C[SiH3],0.0

## C10H12N2O4S (±0.7 kcal/mol)

isomer,ΔH relative to the lowest isomer listed (kcal/mol)
CS(=O)(=O)/C=N/OC(=O)Cc1ccc(N)cc1,0.0
O=[N+]([O-])CNS(=O)(=O)c1cccc(C2CC2)c1,40.3

## C12H20ClF3N2O (±0.3 kcal/mol)

isomer,ΔH relative to the lowest isomer listed (kcal/mol)
C[C@@H]1C[C@]2([C@@H](O)Cl)CC[C@@H]2NC[C@H]1N(C)C(F)(F)F,0.0
C[C@@H]1C[C@@]2([C@H](O)Cl)CC[C@@H]2NC[C@@H]1N(C)C(F)(F)F,11.0
C[C@@H]1C[C@]2([C@@H](O)Cl)CC[C@H]2NC[C@H]1N(C)C(F)(F)F,5.7
C[C@@H]1C[C@@]2([C@H](O)Cl)CC[C@H]2NC[C@H]1N(C)C(F)(F)F,1.6

## C6H14N4O2 (±0.5 kcal/mol)

isomer,ΔH relative to the lowest isomer listed (kcal/mol)
CC(=O)N[C@@H](N)C(=O)NCCN,0.0
CO[C@@H]1CCN(/C(=N/O)NN)C1,97.1

## C13H15ClO2 (±0.3 kcal/mol)

isomer,ΔH relative to the lowest isomer listed (kcal/mol)
C=C(CCl)CO/C=C\c1ccc(OC)cc1,0.0
C=C(CCl)CO/C=C/c1ccc(OC)cc1,0.9